**Calculated bond strengths (gas phase, 298.15 K, some bonds left out, ±0.6 kcal/mol)**

CS(=O)(=O)NC(C(=O)O)S(C)(=O)=O

| bond | radicals formed | bond dissociation enthalpy (kcal/mol) |
| --- | --- | --- |
| C-S | CS(=O)(=O)N[CH]C(=O)O + C[S](=O)=O | 52.9 |
| N-S | C[S](=O)=O + CS(=O)(=O)C([NH])C(=O)O | 74.7 |
| C-S | [CH3] + CS(=O)(=O)C(N[S](=O)=O)C(=O)O | 77.0 |
| C-C | CS(=O)(=O)[CH]NS(C)(=O)=O + O=[C]O | 82.1 |
| C-N | CS([NH])(=O)=O + CS(=O)(=O)[CH]C(=O)O | 86.1 |
| C-H | CS(=O)(=O)N[C](C(=O)O)S(C)(=O)=O + [H] | 88.5 |
| C-H | [CH2]S(=O)(=O)NC(C(=O)O)S(C)(=O)=O + [H] | 104.5 |
| C-H | [CH2]S(=O)(=O)C(NS(C)(=O)=O)C(=O)O + [H] | 104.8 |
| N-H | CS(=O)(=O)[N]C(C(=O)O)S(C)(=O)=O + [H] | 106.6 |
| C-O | CS(=O)(=O)NC([C]=O)S(C)(=O)=O + [OH] | 111.0 |
| O-H | CS(=O)(=O)NC(C([O])=O)S(C)(=O)=O + [H] | 112.8 |

CN(C)C1CCC(OCc2ccc[nH]2)CC(C(C)(C)C)C1

| bond | radicals formed | bond dissociation enthalpy (kcal/mol) |
| --- | --- | --- |
| C-O | CN(C)C1CCC([O])CC(C(C)(C)C)C1 + [CH2]c1ccc[nH]1 | 72.1 |
| C-N | C[N]C + CC(C)(C)C1C[CH]CCC(OCc2ccc[nH]2)C1 | 75.0 |
| C-N | [CH3] + C[N]C1CCC(OCc2ccc[nH]2)CC(C(C)(C)C)C1 | 76.9 |
| C-C | CN(C)C1C[CH]CC(OCc2ccc[nH]2)CC1 + C[C](C)C | 80.8 |
| C-H | CN(C)C1CCC(O[CH]c2ccc[nH]2)CC(C(C)(C)C)C1 + [H] | 83.6 |
| C-O | CN(C)C1CC[CH]CC(C(C)(C)C)C1 + [O]Cc1ccc[nH]1 | 85.4 |
| C-C | C[C](C)C1CC(OCc2ccc[nH]2)CCC(N(C)C)C1 + [CH3] | 86.1 |
| C-H | CN(C)[C]1CCC(OCc2ccc[nH]2)CC(C(C)(C)C)C1 + [H] | 92.2 |
| C-H | [CH2]N(C)C1CCC(OCc2ccc[nH]2)CC(C(C)(C)C)C1 + [H] | 93.4 |
| C-H | CN(C)C1CCC(OCc2ccc[nH]2)C[C](C(C)(C)C)C1 + [H] | 93.7 |
| N-H | CN(C)C1CCC(OCC2=CC=C[N]2)CC(C(C)(C)C)C1 + [H] | 94.0 |
| C-H | CN(C)C1CC[C](OCc2ccc[nH]2)CC(C(C)(C)C)C1 + [H] | 95.7 |
| C-H | CN(C)C1CCC(OCc2ccc[nH]2)[CH]C(C(C)(C)C)C1 + [H] | 96.1 |
| C-H | CN(C)C1[CH]C(C(C)(C)C)CC(OCc2ccc[nH]2)CC1 + [H] | 96.3 |
| C-H | CN(C)C1C[CH]C(OCc2ccc[nH]2)CC(C(C)(C)C)C1 + [H] | 97.8 |
| C-H | CN(C)C1[CH]CC(OCc2ccc[nH]2)CC(C(C)(C)C)C1 + [H] | 97.9 |
| C-H | [CH2]C(C)(C)C1CC(OCc2ccc[nH]2)CCC(N(C)C)C1 + [H] | 101.1 |
| C-C | [CH2]OC1CCC(N(C)C)CC(C(C)(C)C)C1 + [c]1ccc[nH]1 | 107.7 |
| C-H | CN(C)C1CCC(OCc2c[c]c[nH]2)CC(C(C)(C)C)C1 + [H] | 119.3 |
| C-H | CN(C)C1CCC(OCc2[c]cc[nH]2)CC(C(C)(C)C)C1 + [H] | 119.3 |
| C-H | CN(C)C1CCC(OCc2cc[c][nH]2)CC(C(C)(C)C)C1 + [H] | 119.5 |

C=C(C)C=CC(=O)OC

| bond | radicals formed | bond dissociation enthalpy (kcal/mol) |
| --- | --- | --- |
| C-O | C=C(C)C=CC([O])=O + [CH3] | 87.7 |
| C-C | C=[C]C=CC(=O)OC + [CH3] | 90.2 |
| C-H | [CH2]C(=C)C=CC(=O)OC + [H] | 91.1 |
| C-H | [CH2]OC(=O)C=CC(=C)C + [H] | 98.8 |
| C-O | C=C(C)C=C[C]=O + C[O] | 99.7 |
| C-H | C=C(C)[C]=CC(=O)OC + [H] | 105.0 |
| C-C | [CH]=CC(=C)C + CO[C]=O | 106.9 |
| C-H | C=C(C)C=[C]C(=O)OC + [H] | 112.7 |
| C-H | [CH]=C(C)C=CC(=O)OC + [H] | 112.9 |
| C-C | C=[C]C + [CH]=CC(=O)OC | 116.1 |